## Enthalpies of isomers, calculated (gas phase, 298.15 K)

### C5H6O6 (±2 kJ/mol)

| isomer | enthalpy above the lowest of these (kJ/mol) |
| --- | --- |
| O=C(O)COC(=O)CC(=O)O | 0.0 |
| CC(=O)OC(C(=O)O)C(=O)O | 8.7 |
| COC(=O)OC(=O)CC(=O)O | 37.7 |
| O=CCOC(=O)OCC(=O)O | 95.0 |
| CC(=O)OOC(=O)CC(=O)O | 250.2 |

### C15H20O (±1.1 kJ/mol)

| isomer | enthalpy above the lowest of these (kJ/mol) |
| --- | --- |
| C=C[C@@H](COC)C[C@H](C=C)c1ccccc1 | 0.0 |
| C=C[C@@H](COC)C[C@@H](C=C)c1ccccc1 | 3.5 |

### C15H16NP (±3 kJ/mol)

| isomer | enthalpy above the lowest of these (kJ/mol) |
| --- | --- |
| CP(C)c1ccnc(/C=C/c2ccccc2)c1 | 0.0 |
| CP(C)[C@H]1C=C[C@@H](c2ccc(C#N)cc2)C=C1 | 54.0 |
| CP(C)/C=C/C=C/C=C/c1ccc(C#N)cc1 | 95.5 |

### C5H9BO5 (±0.9 kJ/mol)

| isomer | enthalpy above the lowest of these (kJ/mol) |
| --- | --- |
| O=C(/C=C\[C@@H](O)B(O)O)CO | 0.0 |
| O=C(/C=C/[C@@H](O)B(O)O)CO | 8.3 |

### C12H16O (±2 kJ/mol)

| isomer | enthalpy above the lowest of these (kJ/mol) |
| --- | --- |
| CCCCc1cccc(C(C)=O)c1 | 0.0 |
| CC(C)(C)c1cccc(CC=O)c1 | 27.6 |
| COCCc1cccc(C2CC2)c1 | 153.1 |
| COCc1cccc(CC2CC2)c1 | 159.1 |

### C5H8N4O4 (±2 kJ/mol)

| isomer | enthalpy above the lowest of these (kJ/mol) |
| --- | --- |
| O=C(O)[C@@H](O)Cn1nnc(CO)n1 | 0.0 |
| O=[N+]([O-])c1nnc(CCC(O)O)[nH]1 | 205.9 |
| N#C[C@@]1([N+](=O)[O-])C[C@H](NN)OCO1 | 361.3 |

### C12H16F2N4 (±1.2 kJ/mol)

| isomer | enthalpy above the lowest of these (kJ/mol) |
| --- | --- |
| CN[C@@]1(F)CCC[C@@H](C#Cc2n[nH]c(F)n2)CC1 | 0.0 |
| CN[C@@]1(F)CCC[C@H](C#Cc2n[nH]c(F)n2)CC1 | 1.7 |

### C12H13ClO2 (±1 kJ/mol)

| isomer | enthalpy above the lowest of these (kJ/mol) |
| --- | --- |
| Cc1ccc([C@@H]2C(=O)OC[C@H]2CCl)cc1 | 0.0 |
| Cc1ccc([C@@H]2C(=O)OC[C@@H]2CCl)cc1 | 4.0 |